Bond lengths and angles (calculated, isolated molecules, atoms numbered as in the SMILES, hydrogens last):

**CC(=O)CCC(=O)NCCF**

| bond | length (Å) |
| --- | --- |
| C1-C2 | 1.503 |
| C2=O3 | 1.214 |
| C2-C4 | 1.514 |
| C4-C5 | 1.526 |
| C5-C6 | 1.515 |
| C6=O7 | 1.222 |
| C6-N8 | 1.356 |
| N8-C9 | 1.445 |
| C9-C10 | 1.510 |
| C10-F11 | 1.393 |

| angle | value (degrees) |
| --- | --- |
| C1-C2-O3 | 121.7 |
| C1-C2-C4 | 116.3 |
| O3-C2-C4 | 122.0 |
| C2-C4-C5 | 114.4 |
| C4-C5-C6 | 110.8 |
| C5-C6-O7 | 122.1 |
| C5-C6-N8 | 115.3 |
| O7-C6-N8 | 122.5 |
| C6-N8-C9 | 120.2 |
| N8-C9-C10 | 112.2 |
| C9-C10-F11 | 109.3 |

**CC(=O)CCC(=O)NCc1ccc(C)cc1**

| bond | length (Å) |
| --- | --- |
| C1-C2 | 1.501 |
| C2=O3 | 1.215 |
| C2-C4 | 1.516 |
| C4-C5 | 1.528 |
| C5-C6 | 1.514 |
| C6=O7 | 1.221 |
| C6-N8 | 1.361 |
| N8-C9 | 1.457 |
| C9-C10 | 1.508 |
| C10:C11 | 1.396 |
| C11:C12 | 1.390 |
| C12:C13 | 1.396 |
| C13-C14 | 1.503 |
| C13:C15 | 1.394 |
| C15:C16 | 1.391 |
| C16:C10 | 1.393 |

| angle | value (degrees) |
| --- | --- |
| C1-C2-O3 | 121.8 |
| C1-C2-C4 | 116.4 |
| O3-C2-C4 | 121.8 |
| C2-C4-C5 | 113.8 |
| C4-C5-C6 | 108.4 |
| C5-C6-O7 | 121.9 |
| C5-C6-N8 | 114.9 |
| O7-C6-N8 | 123.2 |
| C6-N8-C9 | 119.5 |
| N8-C9-C10 | 111.0 |
| C9-C10-C11 | 120.7 |
| C9-C10-C16 | 120.6 |
| C11-C10-C16 | 118.6 |
| C10-C11-C12 | 120.4 |

**CC(=O)CCC(=O)NCc1ccc(Cl)cc1**

| bond | length (Å) |
| --- | --- |
| C1-C2 | 1.502 |
| C2=O3 | 1.215 |
| C2-C4 | 1.515 |
| C4-C5 | 1.528 |
| C5-C6 | 1.514 |
| C6=O7 | 1.221 |
| C6-N8 | 1.362 |
| N8-C9 | 1.457 |
| C9-C10 | 1.509 |
| C10:C11 | 1.396 |
| C11:C12 | 1.391 |
| C12:C13 | 1.389 |
| C13-Cl14 | 1.733 |
| C13:C15 | 1.388 |
| C15:C16 | 1.390 |
| C16:C10 | 1.394 |

| angle | value (degrees) |
| --- | --- |
| C1-C2-O3 | 121.7 |
| C1-C2-C4 | 116.4 |
| O3-C2-C4 | 121.9 |
| C2-C4-C5 | 114.1 |
| C4-C5-C6 | 108.8 |
| C5-C6-O7 | 121.8 |
| C5-C6-N8 | 115.0 |
| O7-C6-N8 | 123.1 |
| C6-N8-C9 | 119.2 |
| N8-C9-C10 | 110.7 |
| C9-C10-C11 | 120.5 |
| C9-C10-C16 | 120.5 |
| C11-C10-C16 | 118.9 |
| C10-C11-C12 | 120.7 |